Computed positions (Å), displacements from the relaxed shape (Å), forces (kcal/mol/Å, ±0.2) and work on the way back, half of force times distance (kcal/mol), distorted molecules. Atoms in the order of the SMILES, hydrogens last

Cc1ccc([C@@H]2CC[C@H](O)C2)cc1

atom x y z dx dy dz Fx Fy Fz work
C1 4.024 -0.699 -2.098 -0.046 -0.132 -0.057 33.2 135.5 124.4 13.3
C2 2.770 -0.451 -1.249 -0.031 0.069 -0.014 147.4 -236.4 22.4 10.6
C3 2.479 -1.570 -0.395 -0.012 -0.044 -0.071 -32.8 90.4 -12.3 1.4
C4 1.315 -1.456 0.345 0.013 0.037 -0.055 49.1 -148.1 53.1 3.9
C5 0.418 -0.544 0.318 0.029 -0.088 0.082 -87.2 209.8 -88.1 14.1
C6 -0.941 -0.346 1.028 -0.032 0.086 0.031 52.7 -67.8 -48.6 4.5
C7 -2.051 -0.703 -0.041 0.090 -0.055 -0.132 -43.8 39.1 182.2 15.1
C8 -3.205 0.249 0.808 0.053 0.132 0.014 -77.1 -176.7 -73.6 14.2
C9 -2.522 1.336 1.258 0.033 -0.056 0.012 -32.1 204.1 49.2 5.9
O10 -2.317 2.321 0.188 -0.016 0.064 0.052 -9.5 -3.6 -4.8 0.2
C11 -1.186 1.017 1.740 0.013 0.115 -0.002 14.2 -39.8 -95.9 2.1
C12 0.696 0.569 -0.741 -0.004 0.012 -0.066 84.4 -154.6 41.1 2.5
C13 1.883 0.378 -1.542 -0.004 -0.145 -0.147 -139.5 229.3 -10.9 15.5
H14 4.846 -1.205 -1.542 -0.013 -0.120 -0.042 -15.7 11.0 -13.4 0.3
H15 3.862 -1.035 -2.988 -0.050 0.059 -0.005 -29.0 -64.6 -117.5 0.9
H16 4.283 0.419 -2.347 -0.136 -0.016 -0.068 13.4 -43.1 10.6 0.9
H17 3.172 -2.299 -0.193 -0.014 0.043 -0.019 31.8 -38.0 4.9 1.1
H18 1.032 -2.299 1.025 -0.052 -0.012 -0.079 15.9 9.6 -7.9 0.2
H19 -1.005 -1.204 1.718 -0.125 0.034 -0.014 -0.8 13.3 8.3 -0.2
H20 -2.291 -1.737 -0.010 0.071 -0.033 0.047 -4.3 -14.3 -11.0 0.2
H21 -1.879 -0.225 -0.872 0.075 -0.020 0.014 19.3 43.6 -110.3 0.5
H22 -3.545 -0.346 1.663 0.060 0.083 -0.011 10.9 -6.1 4.4 0.0
H23 -4.189 0.215 0.228 -0.065 -0.102 0.068 31.7 29.7 10.4 2.2
H24 -3.164 1.975 2.144 -0.056 0.040 0.128 34.8 -40.2 -48.0 4.9
H25 -3.166 2.511 -0.258 -0.020 0.007 -0.013 16.0 -8.3 13.4 0.3
H26 -0.440 1.753 1.538 -0.001 0.097 -0.017 5.6 9.5 2.7 -0.4
H27 -1.226 0.634 2.642 0.013 -0.096 -0.175 0.5 -10.9 116.7 9.7
H28 0.131 1.368 -0.876 0.123 -0.010 -0.061 -62.3 77.0 -10.5 3.9
H29 2.261 1.361 -2.089 0.151 0.040 0.003 -26.9 -49.9 9.0 3.0

Sum of the work: 130.4 kcal/mol. Energy above the relaxed shape: 131.4 kcal/mol

C=CO[C@@H](C)/C=C\CN

atom x y z dx dy dz Fx Fy Fz work
C1 1.020 -2.099 0.039 0.037 0.038 0.022 43.9 -58.8 -45.7 0.8
C2 1.672 -1.597 -1.025 0.087 -0.026 0.005 -30.9 1.3 12.5 1.3
O3 1.600 -0.275 -1.303 -0.057 -0.014 0.057 74.8 -25.9 -51.9 3.4
C4 1.011 0.610 -0.507 0.072 -0.057 0.030 -100.1 61.8 48.0 4.6
C5 1.564 2.140 -0.818 0.035 0.112 0.028 29.6 -150.5 -85.4 9.1
C6 -0.589 0.535 -0.949 -0.070 -0.080 -0.068 306.7 21.1 -111.1 7.8
C7 -1.336 0.529 -0.054 0.217 0.023 -0.011 -390.7 -27.7 187.2 43.7
C8 -1.558 0.248 1.385 -0.054 -0.081 -0.060 131.5 54.6 39.1 6.9
N9 -2.107 -0.858 2.032 0.056 0.034 0.115 -64.6 -81.3 -43.8 5.7
H10 1.070 -3.159 0.225 0.015 0.048 0.097 4.9 -6.2 -6.4 0.4
H11 0.479 -1.635 0.761 0.041 -0.050 -0.004 -28.7 44.4 36.6 1.8
H12 2.150 -2.183 -1.845 0.027 -0.018 -0.089 -7.9 15.4 24.8 1.3
H13 0.960 0.378 0.639 -0.158 -0.040 0.129 22.4 7.0 -47.2 5.0
H14 2.655 1.936 -0.591 0.056 -0.093 0.058 -26.0 29.7 -13.6 2.5
H15 1.277 2.194 -1.973 -0.089 -0.081 -0.078 28.2 8.4 54.3 3.7
H16 1.055 2.829 -0.296 0.005 0.041 -0.065 -32.4 54.3 46.6 0.5
H17 -0.631 0.641 -1.945 0.084 -0.059 0.000 -20.7 7.4 -76.2 1.1
H18 -2.583 0.567 -0.414 -0.033 0.062 0.057 62.2 -0.6 5.2 0.9
H19 -0.515 0.313 1.780 -0.038 -0.008 -0.027 -0.9 -12.4 3.5 0.0
H20 -1.857 1.077 1.976 0.135 -0.096 0.042 -26.7 31.6 -7.8 3.5
H21 -3.137 -0.892 1.804 0.018 -0.046 0.081 25.7 4.1 13.1 -0.7
H22 -1.815 -1.739 1.537 -0.003 -0.050 0.137 -0.1 22.3 18.2 -0.7

Sum of the work: 102.8 kcal/mol. Energy above the relaxed shape: 107.6 kcal/mol

Cc1ccc(-c2cc(C(F)(F)F)no2)cc1

atom x y z dx dy dz Fx Fy Fz work
C1 -3.959 0.990 -1.960 -0.068 0.040 0.052 199.8 -88.1 -145.2 12.3
C2 -2.631 0.643 -1.375 -0.048 -0.072 -0.060 71.2 77.9 34.7 5.6
C3 -1.607 1.711 -1.159 0.047 -0.034 0.011 -80.4 -28.6 -50.8 1.7
C4 -0.398 1.465 -0.642 0.031 -0.064 -0.087 -44.9 60.5 -14.6 2.0
C5 -0.200 0.293 -0.102 -0.093 0.030 -0.037 143.4 -116.7 79.4 9.9
C6 1.190 0.045 0.514 0.013 0.036 -0.060 -14.2 -7.1 -0.1 0.2
C7 1.875 -1.291 1.034 0.095 -0.171 -0.005 -281.6 56.9 -157.5 17.8
C8 2.782 -0.690 1.502 -0.236 -0.045 -0.025 421.2 147.1 176.6 55.2
C9 4.071 -1.487 2.204 -0.043 -0.024 0.068 100.8 199.9 -199.8 11.4
F10 4.708 -2.208 1.209 -0.011 0.002 0.002 9.9 28.2 -22.1 0.0
F11 3.721 -2.328 2.894 0.110 -0.024 -0.153 -102.1 -192.1 221.9 20.3
F12 5.153 -0.711 2.803 0.118 0.005 0.076 -65.6 -28.3 -26.3 4.9
N13 3.146 0.659 1.316 -0.016 0.013 -0.063 -11.3 -63.4 34.4 1.4
O14 2.033 1.143 0.760 0.041 0.078 -0.012 -68.9 -67.5 -37.0 3.8
C15 -0.975 -0.814 -0.146 0.059 -0.041 0.052 -84.2 33.0 -50.6 4.5
C16 -2.211 -0.534 -0.842 0.043 0.012 -0.027 -53.3 -98.3 17.5 2.0
H17 -4.261 1.852 -1.820 -0.023 -0.119 0.043 -60.2 191.5 41.8 9.8
H18 -4.601 0.333 -1.761 0.057 0.063 -0.114 -122.0 -121.4 37.6 9.4
H19 -3.771 0.935 -3.154 0.017 0.145 -0.068 -14.7 1.5 56.0 1.9
H20 -1.840 2.670 -1.539 0.053 -0.062 0.007 -5.0 21.5 -4.6 0.8
H21 0.231 2.241 -0.395 -0.047 -0.098 0.058 34.3 35.6 -1.2 2.6
H22 1.372 -2.158 1.007 -0.041 -0.029 -0.031 -24.5 -66.6 0.9 -1.5
H23 -0.826 -1.777 0.275 -0.023 -0.020 0.088 9.4 -8.3 6.8 -0.3
H24 -3.030 -1.385 -0.882 -0.066 -0.028 0.026 43.0 32.9 2.1 1.9

Sum of the work: 177.7 kcal/mol. Energy above the relaxed shape: 176.5 kcal/mol

O/N=C/CCc1ccccc1

atom x y z dx dy dz Fx Fy Fz work
O1 0.487 -0.955 -3.903 0.000 0.000 0.000 0.0 0.2 0.2 0.0
N2 0.113 -1.796 -2.841 0.000 0.000 0.000 -0.1 0.1 -0.1 0.0
C3 -0.309 -1.111 -1.855 0.000 0.000 0.000 -0.1 -0.8 -0.1 0.0
C4 -0.740 -1.813 -0.612 0.000 0.000 0.000 1.2 4.8 2.5 0.0
C5 0.168 -1.496 0.587 0.000 0.000 0.000 24.0 33.7 -9.0 0.0
C6 0.282 0.066 0.899 0.120 0.103 -0.053 -240.8 -205.9 105.2 27.8
C7 -0.878 0.494 1.717 0.000 0.000 0.000 45.6 32.0 -22.4 0.0
C8 -0.915 1.848 2.028 0.000 0.000 0.000 -15.6 -22.3 5.2 0.0
C9 0.092 2.695 1.576 0.000 0.000 0.000 20.5 3.4 -12.2 0.0
C10 1.133 2.179 0.814 0.000 0.000 0.000 -5.3 31.3 10.3 0.0
C11 1.166 0.822 0.507 0.000 0.000 0.000 161.2 119.6 -74.7 0.0
H12 0.769 -1.582 -4.572 0.000 0.000 0.000 0.1 -0.1 -0.1 0.0
H13 -0.336 -0.025 -1.913 0.000 0.000 0.000 -0.1 0.1 0.0 0.0
H14 -1.762 -1.511 -0.370 0.000 0.000 0.000 -0.7 0.1 -0.3 0.0
H15 -0.742 -2.885 -0.804 0.000 0.000 0.000 0.0 -0.1 0.6 0.0
H16 1.185 -1.815 0.354 0.000 0.000 0.000 -0.1 -5.9 -1.6 0.0
H17 -0.170 -2.087 1.440 0.000 0.000 0.000 0.4 9.5 3.1 0.0
H18 -1.661 -0.162 2.076 0.000 0.000 0.000 6.1 -5.0 -5.0 0.0
H19 -1.725 2.240 2.628 0.000 0.000 0.000 0.0 1.2 0.2 0.0
H20 0.065 3.748 1.819 0.000 0.000 0.000 0.5 -0.3 -0.4 0.0
H21 1.920 2.829 0.462 0.000 0.000 0.000 -0.3 1.1 0.3 0.0
H22 1.980 0.423 -0.086 0.000 0.000 0.000 3.5 3.4 -1.6 0.0

Sum of the work: 27.8 kcal/mol. Energy above the relaxed shape: 25.0 kcal/mol